Computed conformers (isolated molecules, atoms numbered as in the SMILES, hydrogens last, machine-learned potential, ±0.1 kcal/mol)

O=S(=O)([C@H]1C[C@@H](F)CN1)[C@]12CCC[C@H]1S[C@H]1CCCC[C@@H]12

conformer: shape | ΔE (kcal/mol)
- 1: O1-S2-C4-C5 -75°; O1-S2-C10-C11 70°; S15 on C16 equatorial; C10 on C21 equatorial | 0.00
- 2: O1-S2-C4-C5 8°; O1-S2-C10-C11 61°; S15 on C16 equatorial; C10 on C21 equatorial; hydrogen bond N9-H···O3 2.09 Å | 0.86
- 3: O1-S2-C4-C5 -63°; O1-S2-C10-C11 -43°; S15 on C16 equatorial; C10 on C21 equatorial | 1.48
- 4: O1-S2-C4-C5 -146°; O1-S2-C10-C11 -167°; S15 on C16 equatorial; C10 on C21 equatorial; hydrogen bond N9-H···O1 2.25 Å | 1.57
- 5: O1-S2-C4-C5 -152°; O1-S2-C10-C11 -48°; S15 on C16 equatorial; C10 on C21 equatorial; hydrogen bond N9-H···O1 2.26 Å | 1.60

OB(O)c1cccc(C[C@H]2CCNS2)c1

- 1: H16-O1-B2-O3 175°; O1-B2-O3-H17 -1°; O1-B2-C4-C5 167°; C7-C8-C9-C10 -81°; C8-C9-C10-C11 -178° | 0.00
- 2: H16-O1-B2-O3 0°; O1-B2-O3-H17 179°; O1-B2-C4-C5 179°; C7-C8-C9-C10 76°; C8-C9-C10-C11 62° | 0.42
- 3: H16-O1-B2-O3 0°; O1-B2-O3-H17 0°; O1-B2-C4-C5 1°; C7-C8-C9-C10 -104°; C8-C9-C10-C11 71° | 2.39
- 4: H16-O1-B2-O3 -175°; O1-B2-O3-H17 -175°; O1-B2-C4-C5 -149°; C7-C8-C9-C10 95°; C8-C9-C10-C11 -46° | 2.51
- 5: H16-O1-B2-O3 -175°; O1-B2-O3-H17 -175°; O1-B2-C4-C5 28°; C7-C8-C9-C10 74°; C8-C9-C10-C11 67° | 4.37

CN(C)N1CC[C@H](Br)CC1=O

- 1: C1-N2-N4-C5 106° | 0.00
- 2: C1-N2-N4-C5 -108° | 0.43
- 3: C1-N2-N4-C5 110° | 4.02
- 4: C1-N2-N4-C5 -107° | 4.46
- 5: C1-N2-N4-C5 -57° | 4.71

COCC(=O)C(=O)CF

- 1: C1-O2-C3-C4 77°; O2-C3-C4-O5 -3°; C3-C4-C6-O7 3°; C4-C6-C8-F9 -180° | 0.00
- 2: C1-O2-C3-C4 166°; O2-C3-C4-O5 124°; C3-C4-C6-O7 -30°; C4-C6-C8-F9 179° | 1.29
- 3: C1-O2-C3-C4 75°; O2-C3-C4-O5 -1°; C3-C4-C6-O7 -33°; C4-C6-C8-F9 -50° | 1.56
- 4: C1-O2-C3-C4 -173°; O2-C3-C4-O5 -165°; C3-C4-C6-O7 -119°; C4-C6-C8-F9 9° | 1.65
- 5: C1-O2-C3-C4 -77°; O2-C3-C4-O5 1°; C3-C4-C6-O7 -39°; C4-C6-C8-F9 -47° | 1.69

16
COCC(=O)C(=O)CF conformer 1, 0.00 kcal/mol
C 2.485 1.138 -0.369
O 1.257 1.656 -0.847
C 0.308 0.666 -1.081
C -0.340 0.148 0.186
O -0.045 0.503 1.303
C -1.447 -0.893 -0.000
O -1.734 -1.306 -1.095
C -2.121 -1.342 1.276
F -3.080 -2.275 0.996
H 2.363 0.647 0.596
H 3.158 1.982 -0.258
H 2.909 0.432 -1.089
H -0.479 1.086 -1.708
H 0.720 -0.190 -1.630
H -2.576 -0.483 1.770
H -1.379 -1.769 1.951

16
COCC(=O)C(=O)CF conformer 2, 1.29 kcal/mol
C 1.011 -0.849 -2.362
O 0.134 -0.647 -1.272
C 0.704 -1.059 -0.056
C -0.166 -0.477 1.031
O -0.698 -1.126 1.901
C -0.320 1.046 1.023
O 0.564 1.750 0.609
C -1.601 1.560 1.635
F -1.636 2.924 1.598
H 1.252 -1.908 -2.481
H 0.500 -0.494 -3.251
H 1.935 -0.283 -2.222
H 0.722 -2.147 0.045
H 1.719 -0.661 0.057
H -1.672 1.215 2.667
H -2.449 1.156 1.078

16
COCC(=O)C(=O)CF conformer 3, 1.56 kcal/mol
C 1.074 0.061 -2.456
O 1.399 1.016 -1.461
C 0.401 1.158 -0.504
C 0.330 0.011 0.481
O 1.044 -0.960 0.470
C -0.687 0.167 1.617
O -0.935 1.259 2.073
C -1.277 -1.110 2.175
F -1.733 -1.880 1.124
H 0.142 0.336 -2.958
H 1.885 0.073 -3.176
H 0.980 -0.939 -2.034
H 0.594 2.069 0.064
H -0.595 1.271 -0.956
H -2.109 -0.863 2.829
H -0.513 -1.671 2.712

16
COCC(=O)C(=O)CF conformer 4, 1.65 kcal/mol
C 1.811 1.302 0.638
O 0.763 0.717 -0.108
C -0.498 1.028 0.428
C -1.530 0.221 -0.323
O -2.711 0.451 -0.274
C -1.005 -0.941 -1.185
O -1.191 -0.961 -2.374
C -0.276 -2.060 -0.476
F -0.407 -1.913 0.893
H 1.719 2.390 0.653
H 1.808 0.929 1.666
H 2.742 1.026 0.155
H -0.561 0.753 1.487
H -0.738 2.091 0.328
H 0.779 -2.018 -0.736
H -0.704 -3.015 -0.772

COc1ccc([C@](N)(O)CC(C)(C)C)cc1

- 1: C1-O2-C3-C4 -1°; C5-C6-C7-N8 -46°; C6-C7-N8-H22 -55°; C6-C7-O9-H24 61°; C6-C7-C10-C11 55° | 0.00
- 2: C1-O2-C3-C4 1°; C5-C6-C7-N8 125°; C6-C7-N8-H22 75°; C6-C7-O9-H24 161°; C6-C7-C10-C11 56° | 0.66
- 3: C1-O2-C3-C4 -180°; C5-C6-C7-N8 165°; C6-C7-N8-H22 -67°; C6-C7-O9-H24 -171°; C6-C7-C10-C11 -56° | 0.87
- 4: C1-O2-C3-C4 -1°; C5-C6-C7-N8 -55°; C6-C7-N8-H22 75°; C6-C7-O9-H24 161°; C6-C7-C10-C11 56° | 0.92
- 5: C1-O2-C3-C4 180°; C5-C6-C7-N8 155°; C6-C7-N8-H22 -54°; C6-C7-O9-H24 54°; C6-C7-C10-C11 -172° | 1.09

C=C/C=C(/Cc1ccccc1)C(=O)CN

- 1: C1-C2-C3-C4 180°; C3-C4-C5-C6 122°; C4-C5-C6-C7 -33°; C3-C4-C12-O13 -31°; C4-C12-C14-N15 180° | 0.00
- 2: C1-C2-C3-C4 -180°; C3-C4-C5-C6 -123°; C4-C5-C6-C7 -101°; C3-C4-C12-O13 -116°; C4-C12-C14-N15 -178° | 0.55
- 3: C1-C2-C3-C4 180°; C3-C4-C5-C6 -6°; C4-C5-C6-C7 94°; C3-C4-C12-O13 30°; C4-C12-C14-N15 176° | 1.13
- 4: C1-C2-C3-C4 178°; C3-C4-C5-C6 2°; C4-C5-C6-C7 -90°; C3-C4-C12-O13 175°; C4-C12-C14-N15 -173° | 1.43
- 5: C1-C2-C3-C4 -180°; C3-C4-C5-C6 122°; C4-C5-C6-C7 -38°; C3-C4-C12-O13 -34°; C4-C12-C14-N15 -52° | 1.67